# Enthalpies of isomers (computed, isolated molecules, 298.15 K)

## C7H10N2 (±0.8 kJ/mol)

isomer	enthalpy above the lowest of these (kJ/mol)
N#C/C=C/[C@H]1C[C@@H]1CN	11
N#C/C=C/[C@H]1C[C@H]1CN	6
N#C/C=C\[C@H]1C[C@H]1CN	6
N#C/C=C\[C@H]1C[C@@H]1CN	0

## C16H19F3N2O2S (±4 kJ/mol)

isomer	enthalpy above the lowest of these (kJ/mol)
O=C(Cc1cnccn1)[C@]12CCS[C@H]1CCCC[C@@H]2OC(F)(F)F	75
O=C(Nc1ccccc1C(F)(F)F)[C@H]1CCN[C@H]2CS[C@H](O)C[C@H]21	0

## C3H7FO (±1 kJ/mol)

isomer	enthalpy above the lowest of these (kJ/mol)
OCCCF	20
C[C@H](F)CO	0

## C7H13F (±0.8 kJ/mol)

isomer	enthalpy above the lowest of these (kJ/mol)
C[C@@H]1CC[C@H](F)CC1	0
C[C@@H]1CC[C@@H](F)CC1	0

## C3H4N2S (±1.2 kJ/mol)

isomer	enthalpy above the lowest of these (kJ/mol)
Cc1cnns1	70
N#CCC(N)=S	0

## C6H8O2 (±1.5 kJ/mol)

isomer	enthalpy above the lowest of these (kJ/mol)
O=C/C=C/C=C/CO	13
O=C1OC[C@H]1C1CC1	0

## C7H8OS (±0.8 kJ/mol)

isomer	enthalpy above the lowest of these (kJ/mol)
C#C/C=C/S[C@H](O)C=C	4
C#C/C=C\S[C@H](O)C=C	0

## C10H8F3NO2 (±3 kJ/mol)

isomer	enthalpy above the lowest of these (kJ/mol)
C/C(=C\C(F)(F)F)c1ccc([N+](=O)[O-])cc1	215
Nc1ccc(C(=C=O)COC(F)(F)F)cc1	0